## Heats of reaction (computed, gas phase, 298.15 K, from a machine-learned potential, ±3 kJ/mol)

reaction,type,reaction enthalpy (kJ/mol)
C#CC1CCCC(Cc2ccccc2)N1 + O[N+](=O)[O-] → C#CC1CCCC(Cc2cccc([N+](=O)[O-])c2)N1 + O,nitration of the aromatic ring with nitric acid,-128.5
C#CC1CCCC(Cc2ccccc2)N1 + C → C#C + CC1CCCC(Cc2ccccc2)N1,exchange of groups with methane,19.8
C#CC1CCCC(Cc2ccccc2)N1 + ClCl → C#CC1CCCC(Cc2cccc(Cl)c2)N1 + Cl,chlorination of the aromatic ring,-124.3
C#CC1CCCC(Cc2ccccc2)N1 + ClCl → C#CC1NC(Cc2ccccc2)CCC1Cl + Cl,chlorination of a saturated carbon,-126.1
C#CC1CCCC(F)N1 + ClCl → C#CC1CCC(Cl)C(F)N1 + Cl,chlorination of a saturated carbon,-121.4
C#CC1CCCC(F)N1 + C → C#C + CC1CCCC(F)N1,exchange of groups with methane,16.9
C#CC1CCCC(F)N1 + ClCl → C#CC1CC(Cl)CC(F)N1 + Cl,chlorination of a saturated carbon,-103.9
C#CC1CCCC(F)N1 + [H][H] → C=CC1CCCC(F)N1,hydrogenation of the C#C bond to C=C,-177.4
C#CC1CCCC(N)N1 + C → C#C + CC1CCCC(N)N1,exchange of groups with methane,18.4
C#CC1CCCC(N)N1 + ClCl → C#CC1(Cl)CCCC(N)N1 + Cl,chlorination of a saturated carbon,-140.9
C#CC1CCCC(N)N1 + [H][H] → C=CC1CCCC(N)N1,hydrogenation of the C#C bond to C=C,-175.8
C#CC1CCCC(N)N1 + ClCl → C#CC1CCC(Cl)C(N)N1 + Cl,chlorination of a saturated carbon,-134.7